Distorted molecules, calculated positions (Å) and forces (kcal/mol/Å, ±0.2). Atoms in the order of the SMILES, hydrogens last

**C=C[C@@H](S)O/C=C/c1ccco1**

Energy above the relaxed shape: 163.9 kcal/mol

atom x y z Fx Fy Fz
C1 3.422 -0.871 2.136 126.9 -30.7 105.4
C2 2.963 0.217 1.732 41.7 218.0 0.4
C3 1.843 0.521 0.792 64.9 -16.4 46.8
S4 2.325 1.454 -0.543 93.9 -1.6 -66.9
O5 1.393 -0.698 0.559 -96.9 -76.4 -67.2
C6 0.113 -0.739 -0.128 172.2 -203.2 97.8
C7 -0.613 0.189 -0.328 -202.6 98.7 -81.5
C8 -1.985 0.112 -0.890 14.5 148.4 -19.6
C9 -3.014 1.152 -1.444 93.9 -208.3 63.1
C10 -4.072 0.226 -1.576 -23.2 168.3 -37.9
C11 -3.756 -0.969 -1.644 77.9 -230.4 46.8
O12 -2.334 -1.052 -1.044 -117.8 -115.9 -52.3
H13 4.326 -0.987 2.879 -39.9 19.1 -37.2
H14 3.091 -1.762 1.919 -51.5 -102.3 -32.3
H15 3.700 1.350 2.072 -59.0 -79.5 -22.5
H16 1.164 1.123 1.269 -47.1 35.6 34.2
H17 3.697 0.687 -0.761 -68.5 39.0 8.2
H18 -0.286 -1.730 -0.116 11.4 -16.3 -10.2
H19 -0.428 1.112 -0.257 53.0 160.5 21.7
H20 -2.865 2.081 -1.215 1.0 123.2 20.7
H21 -4.904 0.573 -2.041 -66.9 16.6 -17.6
H22 -4.237 -2.015 -1.722 22.0 53.5 0.1

Bond to hydrogen, length, relaxed length, force on H away from its neighbour:
C1–H13 1.176 1.080 -56.1
C1–H14 0.975 1.079 118.2
C2–H15 1.394 1.082 -101.3
C3–H16 1.025 1.094 68.0
S4–H17 1.587 1.337 -79.2
C6–H18 1.068 1.080 10.7
C7–H19 0.944 1.079 168.9
C9–H20 0.968 1.075 123.2
C10–H21 1.014 1.076 68.6
C11–H22 1.154 1.074 -57.7

**CCC1=CCC1**

Energy above the relaxed shape: 7.1 kcal/mol

atom x y z Fx Fy Fz
C1 -1.357 -1.695 0.540 1.6 -13.4 -45.0
C2 -0.160 -0.977 1.113 41.1 -3.8 -22.6
C3 0.296 0.205 0.275 -21.9 -29.0 5.8
C4 0.420 1.503 0.512 13.4 31.1 -13.6
C5 0.887 1.860 -0.918 -70.0 -52.1 25.9
C6 0.664 0.305 -1.189 16.5 9.1 -2.5
H7 -1.158 -1.993 -0.570 -6.1 8.0 45.1
H8 -1.624 -2.601 1.107 2.0 9.4 -5.9
H9 -2.198 -1.009 0.498 -6.2 -1.8 2.8
H10 -0.313 -0.643 2.116 -7.3 5.6 16.4
H11 0.710 -1.681 1.164 -14.3 8.7 -0.6
H12 0.269 2.153 1.360 -0.3 -3.7 4.9
H13 0.197 2.462 -1.468 -7.3 12.3 -7.9
H14 1.848 2.175 -1.026 61.6 21.6 -6.1
H15 -0.117 0.086 -1.926 3.8 -0.9 5.3
H16 1.600 -0.205 -1.453 -6.7 -1.1 -2.2

Bond to hydrogen, length, relaxed length, force on H away from its neighbour:
C1–H7 1.166 1.090 -46.0
C1–H8 1.102 1.089 -11.3
C1–H9 1.086 1.089 3.6
C2–H10 1.068 1.091 18.2
C2–H11 1.120 1.094 -16.6
C4–H12 1.079 1.082 1.7
C5–H13 1.068 1.089 15.7
C5–H14 1.017 1.090 65.5
C6–H15 1.096 1.090 -6.1
C6–H16 1.098 1.091 -4.7